Interaction energies, computed (gas phase, molecules kept rigid in the shapes that they have in contact, zero with the same shapes far apart, machine-learned potential, ±0.004 eV)

OCCC(Cl)Cl and Fc1ccccc1 (fluorobenzene), C···C:

| distance (Å) | interaction energy (eV) |
| --- | --- |
| 3.09 | -0.084 |
| 3.29 | -0.174 |
| 3.49 | -0.195 |
| 3.69 | -0.184 |
| 3.89 | -0.161 |
| 4.19 | -0.123 |
| 4.49 | -0.092 |
| 4.99 | -0.056 |
| 5.49 | -0.035 |
| 6.49 | -0.016 |
| 7.49 | -0.009 |
| 9.49 | -0.004 |

CCC#N and CBr (bromomethane), C···Br:

| distance (Å) | interaction energy (eV) |
| --- | --- |
| 3.23 | -0.112 |
| 3.43 | -0.182 |
| 3.63 | -0.198 |
| 3.83 | -0.189 |
| 4.03 | -0.169 |
| 4.33 | -0.135 |
| 4.63 | -0.106 |
| 5.13 | -0.070 |
| 5.63 | -0.047 |
| 6.63 | -0.024 |
| 7.63 | -0.014 |
| 9.63 | -0.006 |

C/N=C/CCl and c1ccccc1 (benzene), Cl···C:

| distance (Å) | interaction energy (eV) |
| --- | --- |
| 3.43 | -0.109 |
| 3.63 | -0.174 |
| 3.83 | -0.190 |
| 4.03 | -0.180 |
| 4.23 | -0.161 |
| 4.53 | -0.128 |
| 4.83 | -0.099 |
| 5.33 | -0.063 |
| 5.83 | -0.040 |
| 6.83 | -0.018 |
| 7.83 | -0.010 |
| 9.83 | -0.003 |

FC(F)F (fluoroform) and CC(C)C (isobutane), C···C:

| distance (Å) | interaction energy (eV) |
| --- | --- |
| 3.22 | -0.018 |
| 3.42 | -0.059 |
| 3.62 | -0.068 |
| 3.82 | -0.063 |
| 4.02 | -0.054 |
| 4.32 | -0.039 |
| 4.62 | -0.027 |
| 5.12 | -0.014 |
| 5.62 | -0.008 |
| 6.62 | -0.003 |
| 7.62 | -0.001 |
| 9.62 | 0.000 |

CSSCC=O and Nc1ccccc1 (aniline), S···C:

| distance (Å) | interaction energy (eV) |
| --- | --- |
| 3.24 | -0.184 |
| 3.44 | -0.314 |
| 3.64 | -0.346 |
| 3.84 | -0.329 |
| 4.04 | -0.292 |
| 4.34 | -0.229 |
| 4.64 | -0.174 |
| 5.14 | -0.109 |
| 5.64 | -0.069 |
| 6.64 | -0.030 |
| 7.64 | -0.015 |
| 9.64 | -0.005 |

CN(C)CF and CN (methylamine), N···H:

| distance (Å) | interaction energy (eV) |
| --- | --- |
| 1.86 | -0.057 |
| 2.06 | -0.161 |
| 2.26 | -0.183 |
| 2.46 | -0.171 |
| 2.66 | -0.147 |
| 2.96 | -0.108 |
| 3.26 | -0.077 |
| 3.76 | -0.043 |
| 4.26 | -0.025 |
| 5.26 | -0.010 |
| 6.26 | -0.005 |
| 8.26 | -0.001 |